Effects of one substituent, computed (isolated molecules, 298.15 K, ±0.5 kcal/mol):

**Bond dissociation enthalpy**

substituent	molecule	product	bond dissociation enthalpy (kcal/mol)
methoxy	COC(N)C(=O)OCSC	COC(N)[C]=O + CSC[O]	95.8
aminomethyl	CSCOC(=O)C(N)CN	CSC[O] + NCC(N)[C]=O	96.2
benzyl	CSCOC(=O)C(N)Cc1ccccc1	CSC[O] + NC([C]=O)Cc1ccccc1	96.5
amino	CSCOC(=O)C(N)N	CSC[O] + NC(N)[C]=O	96.8
fluoro	CSCOC(=O)C(N)F	CSC[O] + NC(F)[C]=O	97.5
hydroxymethyl	CSCOC(=O)C(N)CO	CSC[O] + NC([C]=O)CO	98.2
acetamido	CSCOC(=O)C(N)NC(C)=O	CSC[O] + CC(=O)NC(N)[C]=O	98.3
carboxy	CSCOC(=O)C(N)C(=O)O	CSC[O] + NC([C]=O)C(=O)O	98.4

**Deprotonation enthalpy**

substituent	molecule	product	deprotonation enthalpy (kcal/mol)
formyl	CC(=O)COC(=O)C(O)C=O	CC(=O)COC(=O)[C-](O)C=O	329.8
carbamoyl	CC(=O)COC(=O)C(O)C(N)=O	CC(=O)COC(=O)[C-](O)C(N)=O	338.6
phenyl	CC(=O)COC(=O)C(O)c1ccccc1	CC(=O)COC(=O)[C-](O)c1ccccc1	345.9
methylthio	CSC(O)C(=O)OCC(C)=O	CS[C-](O)C(=O)OCC(C)=O	352.0
acetamido	CC(=O)COC(=O)C(O)NC(C)=O	CC(=O)COC(=O)[C-](O)NC(C)=O	355.0
bromo	CC(=O)COC(=O)C(O)Br	CC(=O)COC(=O)[C-](O)Br	357.6
amino	CC(=O)COC(=O)C(N)O	CC(=O)COC(=O)[C-](N)O	363.6
methoxy	COC(O)C(=O)OCC(C)=O	CO[C-](O)C(=O)OCC(C)=O	365.9

substituent	molecule	product	deprotonation enthalpy (kcal/mol)
nitro	O=[N+]([O-])CCl	O=[N+]([O-])[CH-]Cl	345.7
formyl	O=CCCl	O=C[CH-]Cl	354.0
acetyl	CC(=O)CCl	CC(=O)[CH-]Cl	357.4
methylsulfonyl	CS(=O)(=O)CCl	CS(=O)(=O)[CH-]Cl	357.4
cyano	N#CCCl	N#C[CH-]Cl	360.5
methoxycarbonyl	COC(=O)CCl	COC(=O)[CH-]Cl	362.1
methylsulfinyl	CS(=O)CCl	CS(=O)[CH-]Cl	363.7
carbamoyl	NC(=O)CCl	NC(=O)[CH-]Cl	366.6